Bond dissociation enthalpy by substituent, computed (isolated molecules, 298.15 K, ±0.5 kcal/mol):

{"substituent": "methyl", "molecule": "CCCCCS(C)(=O)=O", "product": "[CH2]CCC + [CH2]S(C)(=O)=O", "bond_dissociation_enthalpy_kcal_per_mol": 92.7}
{"substituent": "H", "molecule": "CCCCS(C)(=O)=O", "product": "[CH2]CC + [CH2]S(C)(=O)=O", "bond_dissociation_enthalpy_kcal_per_mol": 92.7}
{"substituent": "ethyl", "molecule": "CCCCCCS(C)(=O)=O", "product": "[CH2]CCCC + [CH2]S(C)(=O)=O", "bond_dissociation_enthalpy_kcal_per_mol": 92.8}
{"substituent": "isopropyl", "molecule": "CC(C)CCCCS(C)(=O)=O", "product": "[CH2]CCC(C)C + [CH2]S(C)(=O)=O", "bond_dissociation_enthalpy_kcal_per_mol": 92.8}
{"substituent": "cyclopropyl", "molecule": "CS(=O)(=O)CCCCC1CC1", "product": "[CH2]S(C)(=O)=O + [CH2]CCC1CC1", "bond_dissociation_enthalpy_kcal_per_mol": 92.8}
{"substituent": "benzyl", "molecule": "CS(=O)(=O)CCCCCc1ccccc1", "product": "[CH2]S(C)(=O)=O + [CH2]CCCc1ccccc1", "bond_dissociation_enthalpy_kcal_per_mol": 92.9}
{"substituent": "tert-butyl", "molecule": "CC(C)(C)CCCCS(C)(=O)=O", "product": "[CH2]CCC(C)(C)C + [CH2]S(C)(=O)=O", "bond_dissociation_enthalpy_kcal_per_mol": 92.9}
{"substituent": "aminomethyl", "molecule": "CS(=O)(=O)CCCCCN", "product": "[CH2]S(C)(=O)=O + [CH2]CCCN", "bond_dissociation_enthalpy_kcal_per_mol": 93.0}
{"substituent": "fluoro", "molecule": "CS(=O)(=O)CCCCF", "product": "[CH2]S(C)(=O)=O + [CH2]CCF", "bond_dissociation_enthalpy_kcal_per_mol": 93.1}
{"substituent": "amino", "molecule": "CS(=O)(=O)CCCCN", "product": "[CH2]S(C)(=O)=O + [CH2]CCN", "bond_dissociation_enthalpy_kcal_per_mol": 93.3}
{"substituent": "methoxy", "molecule": "COCCCCS(C)(=O)=O", "product": "[CH2]CCOC + [CH2]S(C)(=O)=O", "bond_dissociation_enthalpy_kcal_per_mol": 93.3}
{"substituent": "formyl", "molecule": "CS(=O)(=O)CCCCC=O", "product": "[CH2]S(C)(=O)=O + [CH2]CCC=O", "bond_dissociation_enthalpy_kcal_per_mol": 93.4}
{"substituent": "phenyl", "molecule": "CS(=O)(=O)CCCCc1ccccc1", "product": "[CH2]S(C)(=O)=O + [CH2]CCc1ccccc1", "bond_dissociation_enthalpy_kcal_per_mol": 93.4}
{"substituent": "ethynyl", "molecule": "C#CCCCCS(C)(=O)=O", "product": "C#CCC[CH2] + [CH2]S(C)(=O)=O", "bond_dissociation_enthalpy_kcal_per_mol": 93.4}
{"substituent": "hydroxymethyl", "molecule": "CS(=O)(=O)CCCCCO", "product": "[CH2]S(C)(=O)=O + [CH2]CCCO", "bond_dissociation_enthalpy_kcal_per_mol": 93.4}
{"substituent": "chloro", "molecule": "CS(=O)(=O)CCCCCl", "product": "[CH2]S(C)(=O)=O + [CH2]CCCl", "bond_dissociation_enthalpy_kcal_per_mol": 93.8}
{"substituent": "methylthio", "molecule": "CSCCCCS(C)(=O)=O", "product": "[CH2]CCSC + [CH2]S(C)(=O)=O", "bond_dissociation_enthalpy_kcal_per_mol": 93.8}
{"substituent": "bromo", "molecule": "CS(=O)(=O)CCCCBr", "product": "[CH2]S(C)(=O)=O + [CH2]CCBr", "bond_dissociation_enthalpy_kcal_per_mol": 93.8}
{"substituent": "cyano", "molecule": "CS(=O)(=O)CCCCC#N", "product": "[CH2]S(C)(=O)=O + [CH2]CCC#N", "bond_dissociation_enthalpy_kcal_per_mol": 93.9}
{"substituent": "methylsulfonyl", "molecule": "CS(=O)(=O)CCCCS(C)(=O)=O", "product": "[CH2]S(C)(=O)=O + [CH2]CCS(C)(=O)=O", "bond_dissociation_enthalpy_kcal_per_mol": 95.5}

{"substituent": "methylsulfonyl", "molecule": "CC(=O)NN1CCOC(S(C)(=O)=O)C1", "product": "CC(=O)NN1[CH]C(S(C)(=O)=O)OCC1 + [H]", "bond_dissociation_enthalpy_kcal_per_mol": 92.2}
{"substituent": "mercapto", "molecule": "CC(=O)NN1CCOC(S)C1", "product": "CC(=O)NN1[CH]C(S)OCC1 + [H]", "bond_dissociation_enthalpy_kcal_per_mol": 92.7}
{"substituent": "dimethylamino", "molecule": "CC(=O)NN1CCOC(N(C)C)C1", "product": "CC(=O)NN1[CH]C(N(C)C)OCC1 + [H]", "bond_dissociation_enthalpy_kcal_per_mol": 93.8}
{"substituent": "methylthio", "molecule": "CSC1CN(NC(C)=O)CCO1", "product": "CSC1[CH]N(NC(C)=O)CCO1 + [H]", "bond_dissociation_enthalpy_kcal_per_mol": 93.9}
{"substituent": "acetamido", "molecule": "CC(=O)NC1CN(NC(C)=O)CCO1", "product": "CC(=O)NC1[CH]N(NC(C)=O)CCO1 + [H]", "bond_dissociation_enthalpy_kcal_per_mol": 94.1}
{"substituent": "tert-butyl", "molecule": "CC(=O)NN1CCOC(C(C)(C)C)C1", "product": "CC(=O)NN1[CH]C(C(C)(C)C)OCC1 + [H]", "bond_dissociation_enthalpy_kcal_per_mol": 94.4}
{"substituent": "acetyl", "molecule": "CC(=O)NN1CCOC(C(C)=O)C1", "product": "CC(=O)NN1[CH]C(C(C)=O)OCC1 + [H]", "bond_dissociation_enthalpy_kcal_per_mol": 94.5}
{"substituent": "isopropyl", "molecule": "CC(=O)NN1CCOC(C(C)C)C1", "product": "CC(=O)NN1[CH]C(C(C)C)OCC1 + [H]", "bond_dissociation_enthalpy_kcal_per_mol": 94.8}
{"substituent": "ethynyl", "molecule": "C#CC1CN(NC(C)=O)CCO1", "product": "C#CC1[CH]N(NC(C)=O)CCO1 + [H]", "bond_dissociation_enthalpy_kcal_per_mol": 94.9}
{"substituent": "carbamoyl", "molecule": "CC(=O)NN1CCOC(C(N)=O)C1", "product": "CC(=O)NN1[CH]C(C(N)=O)OCC1 + [H]", "bond_dissociation_enthalpy_kcal_per_mol": 94.9}
{"substituent": "cyano", "molecule": "CC(=O)NN1CCOC(C#N)C1", "product": "CC(=O)NN1[CH]C(C#N)OCC1 + [H]", "bond_dissociation_enthalpy_kcal_per_mol": 94.9}
{"substituent": "ethyl", "molecule": "CCC1CN(NC(C)=O)CCO1", "product": "CCC1[CH]N(NC(C)=O)CCO1 + [H]", "bond_dissociation_enthalpy_kcal_per_mol": 95.0}
{"substituent": "H", "molecule": "CC(=O)NN1CCOCC1", "product": "CC(=O)NN1[CH]COCC1 + [H]", "bond_dissociation_enthalpy_kcal_per_mol": 95.0}
{"substituent": "trifluoromethyl", "molecule": "CC(=O)NN1CCOC(C(F)(F)F)C1", "product": "CC(=O)NN1[CH]C(C(F)(F)F)OCC1 + [H]", "bond_dissociation_enthalpy_kcal_per_mol": 95.1}
{"substituent": "benzyl", "molecule": "CC(=O)NN1CCOC(Cc2ccccc2)C1", "product": "CC(=O)NN1[CH]C(Cc2ccccc2)OCC1 + [H]", "bond_dissociation_enthalpy_kcal_per_mol": 95.2}
{"substituent": "phenyl", "molecule": "CC(=O)NN1CCOC(c2ccccc2)C1", "product": "CC(=O)NN1[CH]C(c2ccccc2)OCC1 + [H]", "bond_dissociation_enthalpy_kcal_per_mol": 95.4}
{"substituent": "vinyl", "molecule": "C=CC1CN(NC(C)=O)CCO1", "product": "C=CC1[CH]N(NC(C)=O)CCO1 + [H]", "bond_dissociation_enthalpy_kcal_per_mol": 95.6}
{"substituent": "methyl", "molecule": "CC(=O)NN1CCOC(C)C1", "product": "CC(=O)NN1[CH]C(C)OCC1 + [H]", "bond_dissociation_enthalpy_kcal_per_mol": 95.9}
{"substituent": "methoxycarbonyl", "molecule": "COC(=O)C1CN(NC(C)=O)CCO1", "product": "COC(=O)C1[CH]N(NC(C)=O)CCO1 + [H]", "bond_dissociation_enthalpy_kcal_per_mol": 96.4}
{"substituent": "hydroxy", "molecule": "CC(=O)NN1CCOC(O)C1", "product": "CC(=O)NN1[CH]C(O)OCC1 + [H]", "bond_dissociation_enthalpy_kcal_per_mol": 97.2}